Electron affinities of radicals, computed (isolated molecules, 298.15 K, from a machine-learned potential, ±2 kJ/mol):

radical: anion; electron affinity (kJ/mol)
C=CC[CH]C(=O)C(=O)CCN: C=CC[CH-]C(=O)C(=O)CCN; 241.6
C=CCCC(=O)C(=O)[CH]CN: C=CCCC(=O)C(=O)[CH-]CN; 238.3
[CH2]C(=O)OCOC(=O)c1cccc(N)c1: [CH2-]C(=O)OCOC(=O)c1cccc(N)c1; 216.4
CC(=O)OCOC(=O)c1cccc([NH])c1: CC(=O)OCOC(=O)c1cccc([NH-])c1; 194.5
[CH2]C(=O)Nc1cnc(OC(C)=O)nc1: [CH2-]C(=O)Nc1cnc(OC(C)=O)nc1; 230.0
CC(=O)[N]c1cnc(OC(C)=O)nc1: CC(=O)[N-]c1cnc(OC(C)=O)nc1; 322.8
[CH2]C(=O)Oc1ncc(NC(C)=O)cn1: [CH2-]C(=O)Oc1ncc(NC(C)=O)cn1; 229.9
COC(=O)[CH]C(=O)CC(=O)OO: COC(=O)[CH-]C(=O)CC(=O)OO; 314.6
COC(=O)CC(=O)[CH]C(=O)OO: COC(=O)CC(=O)[CH-]C(=O)OO; 334.0
COC(=O)CC(=O)CC(=O)O[O]: COC(=O)CC(=O)CC(=O)O[O-]; 272.0
C=C[C](C[N+](=O)[O-])C(=O)NCS(C)(=O)=O: C=C[C-](C[N+](=O)[O-])C(=O)NCS(C)(=O)=O; 279.3
C=CC(C[N+](=O)[O-])C(=O)[N]CS(C)(=O)=O: C=CC(C[N+](=O)[O-])C(=O)[N-]CS(C)(=O)=O; 380.1
C=CC(C[N+](=O)[O-])C(=O)N[CH]S(C)(=O)=O: C=CC(C[N+](=O)[O-])C(=O)N[CH-]S(C)(=O)=O; 211.1
[CH2]S(=O)(=O)CNC(=O)C(C=C)C[N+](=O)[O-]: C=CC(C[N+](=O)[O-])C(=O)NCS([CH2-])(=O)=O; 271.4
[C]#CCC(C=C)SC=COC(C)=O: [C-]#CCC(C=C)SC=COC(C)=O; 307.0
C#CCC(C=C)SC=COC([CH2])=O: C#CCC(C=C)SC=COC([CH2-])=O; 230.6